Reaction enthalpies from bond strengths, computed (isolated molecules, 298.15 K, bond dissociation enthalpies in kJ/mol, from a machine-learned potential, ±2 kJ/mol)

N#CC1COC(CN)C1 + F → NF + CC1CC(C#N)CO1: ΔH 218.2 kJ/mol
  broken: N-C in N#CC1COC(CN)C1 372.5, F-H in F 570.3
  formed: N-F in NF 291.8, C-H in CC1CC(C#N)CO1 432.8

N#CC1COC(Cc2ccccc2)C1 + ClCl → N#CC1(Cl)COC(Cc2ccccc2)C1 + Cl: ΔH -104.7 kJ/mol
  broken: C-H in N#CC1COC(Cc2ccccc2)C1 379.2, Cl-Cl in ClCl 242.0
  formed: C-Cl in N#CC1(Cl)COC(Cc2ccccc2)C1 294.8, H-Cl in Cl 431.1